Computed acidities (isolated molecules, 298.15 K, machine-learned potential, ±0.5 kcal/mol)

CC(=O)c1coc(N)n1

ion formed: atom; deprotonation enthalpy (kcal/mol)
CC(=O)c1coc([NH-])n1: N; 348.1
[CH2-]C(=O)c1coc(N)n1: C; 364.6

CC(=O)c1coc(S)n1

CC(=O)c1coc([S-])n1: S; 322.8
[CH2-]C(=O)c1coc(S)n1: C; 359.7

CC(=O)c1nc(C)co1

[CH2-]C(=O)c1nc(C)co1: C; 359.9